# Computed isomers (isolated molecules, 298.15 K)

## C11H10O2S (±0.6 kcal/mol)

| isomer | enthalpy above the lowest of these (kcal/mol) |
| --- | --- |
| O=C(O)/C=C/C=C/C=C/c1cccs1 | 0.0 |
| O=C(Cc1ccco1)Cc1cccs1 | 4.7 |
| O=C[C@@H](Cc1cccs1)c1ccco1 | 9.8 |
| C=C/C=C(\Oc1ccccc1)C(=O)S | 12.4 |
| CC#CCC(=O)/C=C(\O)c1cccs1 | 23.9 |
| C(=C/c1ccco1)/OCc1cccs1 | 25.2 |
| CC#CC(=O)CCC(=O)c1cccs1 | 26.3 |
| C#CCCC(=O)/C=C(\O)c1cccs1 | 26.9 |
| CC#CCOC(=O)/C=C/c1cccs1 | 31.1 |
| C#CCCOC(=O)/C=C/c1cccs1 | 32.2 |
| CC#CCC(=O)C(=O)Cc1cccs1 | 33.0 |
| C#CCC(=S)OCOc1ccccc1 | 44.4 |

## C8H7NO2 (±0.2 kcal/mol)

| isomer | enthalpy above the lowest of these (kcal/mol) |
| --- | --- |
| N#C/C=C/C=C/C=C/C(=O)O | 0.0 |
| N#C/C=C/C=C/C=C\C(=O)O | 1.2 |
| N#C/C=C/C=C\C=C\C(=O)O | 1.8 |
| N#C/C=C/C=C\C=C/C(=O)O | 5.0 |

## C10H14F2O (±0.2 kcal/mol)

| isomer | enthalpy above the lowest of these (kcal/mol) |
| --- | --- |
| C=C[C@@H](OC/C=C/C(F)F)C1CC1 | 0.0 |
| C=C[C@@H](OC/C=C\C(F)F)C1CC1 | 1.3 |

## C10H14N2O3 (±0.7 kcal/mol)

| isomer | enthalpy above the lowest of these (kcal/mol) |
| --- | --- |
| CC(=O)NCC(O)(O)c1ccc(N)cc1 | 0.0 |
| COC(=O)[C@@](N)(O)Cc1ccc(N)cc1 | 12.0 |
| Nc1ccc([C@@H](NCCO)C(=O)O)cc1 | 16.0 |
| COc1cc(N(C)C)cc(OC(C)=O)n1 | 26.9 |
| COc1ccc(N(C(=O)O)N(C)C)cc1 | 47.5 |
| COC(=O)CN(C)c1cccc(NO)c1 | 65.6 |

## C15H20FN3O3S (±1 kcal/mol)

| isomer | enthalpy above the lowest of these (kcal/mol) |
| --- | --- |
| CC(=O)NCCN(/C=C/c1ccoc1)[C@@]1(F)SCC[C@@H]1C(N)=O | 0.0 |
| CCc1cc(OC(C)(C)c2nc(F)n[nH]2)cc(C)c1S(C)(=O)=O | 12.0 |

## C13H14ClF (±0.7 kcal/mol)

| isomer | enthalpy above the lowest of these (kcal/mol) |
| --- | --- |
| C=C[C@@H](Cl)C[C@@H](C=C)c1ccc(F)cc1 | 0.0 |
| C=C[C@@H](F)C[C@@H](C=C)c1ccc(Cl)cc1 | 0.8 |

## C10H15N5O3S (±0.8 kcal/mol)

| isomer | enthalpy above the lowest of these (kcal/mol) |
| --- | --- |
| NC(=O)N(Cc1nnsn1)[C@H]1CC[C@H](C(=O)O)CC1 | 0.0 |
| CS(=O)(=O)c1ncnc2c1CCN[C@@H](CC(N)=O)N2 | 10.8 |
| O=C(OCN[C@@H]1CC[C@H]2CCO[C@H]2N1)c1nnns1 | 53.4 |
| C#C[C@@]1(NC)CCC[C@H](NS(=O)(=O)c2nnno2)C1 | 120.1 |
| C#CO/N=C/n1ncc(C(C)(C)NC)c1S(N)(=O)=O | 143.9 |

## C4H6ClNOS (±0.18 kcal/mol)

| isomer | enthalpy above the lowest of these (kcal/mol) |
| --- | --- |
| O=C(CS)/N=C/CCl | 0.0 |
| O=C(CS)/N=C\CCl | 0.6 |